**Computed conformers (gas phase, atoms numbered as in the SMILES, hydrogens last, machine-learned potential, ±0.4 kJ/mol)**

CC(=O)NCNC(=O)CC(N)=O

conformer: shape | ΔE (kJ/mol)
1: C1-C2-N4-C5 -176°; C2-N4-C5-N6 69°; N4-C5-N6-C7 73°; C5-N6-C7-O8 6°; N6-C7-C9-C10 -126°; hydrogen bond N11-H···O8 2.02 Å | 0.0
2: C1-C2-N4-C5 176°; C2-N4-C5-N6 -68°; N4-C5-N6-C7 -76°; C5-N6-C7-O8 -6°; N6-C7-C9-C10 -133°; hydrogen bond N11-H···O8 2.00 Å | 0.1
3: C1-C2-N4-C5 -174°; C2-N4-C5-N6 70°; N4-C5-N6-C7 65°; C5-N6-C7-O8 -164°; N6-C7-C9-C10 -101°; hydrogen bond N4-H···O12 2.09 Å; hydrogen bond N11-H···O8 2.30 Å | 2.0
4: C1-C2-N4-C5 172°; C2-N4-C5-N6 -82°; N4-C5-N6-C7 -66°; C5-N6-C7-O8 -1°; N6-C7-C9-C10 34°; hydrogen bond N6-H···O12 2.02 Å | 4.7
5: C1-C2-N4-C5 166°; C2-N4-C5-N6 -67°; N4-C5-N6-C7 -72°; C5-N6-C7-O8 -15°; N6-C7-C9-C10 -93° | 9.2

CN(C)[C@H](O)c1ccccc1

1: C1-N2-C4-O5 69°; N2-C4-O5-H19 44°; N2-C4-C6-C7 -87° | 0.0
2: C1-N2-C4-O5 -66°; N2-C4-O5-H19 -76°; N2-C4-C6-C7 153° | 0.4
3: C1-N2-C4-O5 -176°; N2-C4-O5-H19 -71°; N2-C4-C6-C7 -139° | 3.2
4: C1-N2-C4-O5 -167°; N2-C4-O5-H19 -167°; N2-C4-C6-C7 83° | 11.7
5: C1-N2-C4-O5 -179°; N2-C4-O5-H19 80°; N2-C4-C6-C7 60° | 13.8

COCC[C@H](CO)[C@H]1CO1

1: C1-O2-C3-C4 -177°; O2-C3-C4-C5 -73°; C3-C4-C5-C6 70°; C4-C5-C6-O7 -74°; C5-C6-O7-H21 64°; hydrogen bond O7-H···O2 1.82 Å | 0.0
2: C1-O2-C3-C4 -178°; O2-C3-C4-C5 -70°; C3-C4-C5-C6 -170°; C4-C5-C6-O7 168°; C5-C6-O7-H21 60°; hydrogen bond O7-H···O10 1.98 Å | 5.0
3: C1-O2-C3-C4 -77°; O2-C3-C4-C5 -70°; C3-C4-C5-C6 64°; C4-C5-C6-O7 -76°; C5-C6-O7-H21 68°; hydrogen bond O7-H···O2 1.83 Å | 5.2
4: C1-O2-C3-C4 180°; O2-C3-C4-C5 -61°; C3-C4-C5-C6 -71°; C4-C5-C6-O7 172°; C5-C6-O7-H21 55°; hydrogen bond O7-H···O10 1.99 Å | 5.3
5: C1-O2-C3-C4 -178°; O2-C3-C4-C5 -178°; C3-C4-C5-C6 -72°; C4-C5-C6-O7 171°; C5-C6-O7-H21 58°; hydrogen bond O7-H···O10 2.00 Å | 7.4

COCC[C@H](CO)[C@@H]1CO1

1: C1-O2-C3-C4 178°; O2-C3-C4-C5 57°; C3-C4-C5-C6 -178°; C4-C5-C6-O7 168°; C5-C6-O7-H21 41°; hydrogen bond O7-H···O10 2.07 Å | 0.0
2: C1-O2-C3-C4 -179°; O2-C3-C4-C5 78°; C3-C4-C5-C6 -53°; C4-C5-C6-O7 -52°; C5-C6-O7-H21 77°; hydrogen bond O7-H···O2 2.00 Å | 0.8
3: C1-O2-C3-C4 179°; O2-C3-C4-C5 52°; C3-C4-C5-C6 178°; C4-C5-C6-O7 -60°; C5-C6-O7-H21 -42°; hydrogen bond O7-H···O10 1.98 Å | 1.6
4: C1-O2-C3-C4 -177°; O2-C3-C4-C5 -169°; C3-C4-C5-C6 -54°; C4-C5-C6-O7 -53°; C5-C6-O7-H21 -56°; hydrogen bond O7-H···O10 2.03 Å | 5.2
5: C1-O2-C3-C4 180°; O2-C3-C4-C5 57°; C3-C4-C5-C6 -180°; C4-C5-C6-O7 60°; C5-C6-O7-H21 173° | 7.0